## Heats of reaction (calculated, isolated molecules, 298.15 K, machine-learned potential, ±0.6 kcal/mol)

| reaction | heat of reaction (kcal/mol) |
| --- | --- |
| N#Cc1cc(C#N)on1 + chlorine, ClCl -> N#Cc1noc(C#N)c1Cl + hydrogen chloride, Cl | -22.2 |
| N#Cc1cc(C#N)on1 + water, O -> N#Cc1cc(C(N)=O)no1 | -25.9 |
| N#Cc1cc(C(=O)O)no1 + methane, C -> hydrogen cyanide, C#N + Cc1cc(C(=O)O)no1 | -2.1 |
| N#Cc1cc(C(=O)O)no1 + methanol, CO -> COC(=O)c1cc(C#N)on1 + water, O | -5.7 |
| N#Cc1cc(C(N)=O)on1 + nitric acid, O[N+](=O)[O-] -> N#Cc1noc(C(N)=O)c1[N+](=O)[O-] + water, O | -15.0 |
| N#Cc1cc(C2CC2)on1 + hydrogen, [H][H] -> CCCc1cc(C#N)no1 | -36.6 |
| N#Cc1cc(C2CC2)on1 + chlorine, ClCl -> N#Cc1cc(C2CC2Cl)on1 + hydrogen chloride, Cl | -27.6 |